**Conformers, computed (isolated molecules, atoms numbered as in the SMILES, hydrogens last, machine-learned potential, ±0.1 kcal/mol)**

CC[C@]12CC[C@H](N)C[C@H]1CC2

conformer,shape,ΔE (kcal/mol)
1,C1-C2-C3-C4 -69°; C5-C6-N7-H22 -62°; C2 on C3 axial; C11 on C3 axial; N7 on C6 equatorial; C10 on C9 axial,0.00
2,C1-C2-C3-C4 60°; C5-C6-N7-H22 -179°,0.31
3,C1-C2-C3-C4 174°; C5-C6-N7-H22 -62°; C2 on C3 axial; C11 on C3 axial; N7 on C6 equatorial; C10 on C9 axial,0.57
4,C1-C2-C3-C4 -59°; C5-C6-N7-H22 179°,1.19
5,C1-C2-C3-C4 66°; C5-C6-N7-H22 179°,1.72

CC[C@]12CC[C@@H](N)C[C@H]1CC2

conformer,shape,ΔE (kcal/mol)
1,C1-C2-C3-C4 -59°; C5-C6-N7-H22 61°,0.00
2,C1-C2-C3-C4 65°; C5-C6-N7-H22 -180°,0.17
3,C1-C2-C3-C4 -177°; C5-C6-N7-H22 180°,1.15
4,C1-C2-C3-C4 -68°; C5-C6-N7-H22 59°; C2 on C3 axial; C11 on C3 axial; N7 on C6 axial; C10 on C9 axial,1.47
5,C1-C2-C3-C4 -66°; C5-C6-N7-H22 -68°,1.69

CC[C@]12CC[C@@H](N)C[C@@H]1CC2

conformer,shape,ΔE (kcal/mol)
1,C1-C2-C3-C4 -64°; C5-C6-N7-H22 -58°; C2 on C3 axial; C11 on C3 equatorial; N7 on C6 axial; C10 on C9 equatorial,0.00
2,C1-C2-C3-C4 -65°; C5-C6-N7-H22 177°; C2 on C3 axial; C11 on C3 equatorial; N7 on C6 axial; C10 on C9 equatorial,0.94
3,C1-C2-C3-C4 173°; C5-C6-N7-H22 -175°; C2 on C3 axial; C11 on C3 equatorial; N7 on C6 axial; C10 on C9 equatorial,2.76
4,C1-C2-C3-C4 -72°; C5-C6-N7-H22 179°,3.39
5,C1-C2-C3-C4 174°; C5-C6-N7-H22 177°; C2 on C3 axial; C11 on C3 equatorial; N7 on C6 axial; C10 on C9 equatorial,3.76

CC[C@]12CC[C@H](P(C)C)[C@H]1C[C@@H](C)C2

conformer,shape,ΔE (kcal/mol)
1,C1-C2-C3-C4 179°; C5-C6-P7-C8 171°,0.00
2,C1-C2-C3-C4 54°; C5-C6-P7-C8 69°,0.05
3,C1-C2-C3-C4 -64°; C5-C6-P7-C8 71°,0.09
4,C1-C2-C3-C4 178°; C5-C6-P7-C8 -71°,0.91
5,C1-C2-C3-C4 -60°; C5-C6-P7-C8 -71°,1.07